Calculated conformers of O=C(O)[C@]1(C(=O)Nc2nc(/C=N/O)no2)CCC[C@H](Cl)C1 (gas phase, atoms numbered as in the SMILES, hydrogens last, from a machine-learned potential, ±0.4 kJ/mol):

conformer	shape	ΔE (kJ/mol)
1	O1-C2-O3-H22 0°; O1-C2-C4-C5 -61°; C2-C4-C5-O6 -126°; C4-C5-N7-C8 175°; C5-N7-C8-N9 -21°; C2 on C4 equatorial; C5 on C4 axial; Cl20 on C19 equatorial; hydrogen bond N7-H···O1 2.01 Å	0.00
2	O1-C2-O3-H22 3°; O1-C2-C4-C5 107°; C2-C4-C5-O6 -131°; C4-C5-N7-C8 175°; C5-N7-C8-N9 -6°; C2 on C4 axial; C5 on C4 equatorial; Cl20 on C19 axial	6.82
3	O1-C2-O3-H22 -3°; O1-C2-C4-C5 -74°; C2-C4-C5-O6 130°; C4-C5-N7-C8 -177°; C5-N7-C8-N9 174°; C2 on C4 axial; C5 on C4 equatorial; Cl20 on C19 axial	12.39
4	O1-C2-O3-H22 -1°; O1-C2-C4-C5 73°; C2-C4-C5-O6 136°; C4-C5-N7-C8 -176°; C5-N7-C8-N9 -176°; hydrogen bond N7-H···O1 2.07 Å	15.51
5	O1-C2-O3-H22 -1°; O1-C2-C4-C5 -70°; C2-C4-C5-O6 -134°; C4-C5-N7-C8 174°; C5-N7-C8-N9 -9°; hydrogen bond N7-H···O1 2.02 Å	17.71